Calculated enthalpies of isomers (isolated molecules, 298.15 K):

C14H16N4O4 (±4 kJ/mol):

{"isomer": "CCOc1ccc(C(=O)N(C=O)c2cnc(O)c(CN)c2)[nH]1", "enthalpy_above_the_lowest_of_these_kj_per_mol": 25}
{"isomer": "C[C@@](N)(Oc1cccc(CO)c1Cc1ncncn1)C(=O)O", "enthalpy_above_the_lowest_of_these_kj_per_mol": 0}
{"isomer": "CN(C)[C@@H](O)c1cnnc([C@H](O)c2ccnc(C(=O)O)c2)c1", "enthalpy_above_the_lowest_of_these_kj_per_mol": 122}

C3H4BrNO (±0.7 kJ/mol):

{"isomer": "CC(=O)/N=C\\Br", "enthalpy_above_the_lowest_of_these_kj_per_mol": 0}
{"isomer": "CC(=O)/N=C/Br", "enthalpy_above_the_lowest_of_these_kj_per_mol": 9}

C4H8FNO (±0.7 kJ/mol):

{"isomer": "C/C(CCF)=N/O", "enthalpy_above_the_lowest_of_these_kj_per_mol": 0}
{"isomer": "C/C(CCF)=N\\O", "enthalpy_above_the_lowest_of_these_kj_per_mol": 1}